Proton affinities of NCC1CCC(N)C1, computed (isolated molecules, 298.15 K, ±0.02 eV)

ion formed: atom, proton affinity (eV)
NCC1CCC([NH3+])C1: N, 10.374
NC1CCC(C[NH3+])C1: N, 10.345